# Tautomers, calculated (isolated molecules, 298.15 K, machine-learned potential, ±1.5 kJ/mol)

| tautomer A | tautomer B | ΔH (A to B) (kJ/mol) | ΔG (A to B) (kJ/mol) |
| --- | --- | --- | --- |
| C#CN1CC(S)CC1=O | C#CN1CC(S)C=C1O | 91 | 90 |
| O=C(O)CCC(F)F | OC(O)=CCC(F)F | 104 | 102 |
| CC(O)C[N+](=O)[O-] | CC(O)C=[N+]([O-])O | 54 | 54 |